**Computed bond lengths and angles (isolated molecules, atoms numbered as in the SMILES, hydrogens last)**

COCN1[C@H](C(C)=O)O[C@H](Oc2ccncc2)C[C@H]1/C=C\N

| bond | length (Å) |
| --- | --- |
| C1-O2 | 1.409 |
| O2-C3 | 1.424 |
| C3-N4 | 1.420 |
| N4-C5 | 1.419 |
| C5-C6 | 1.545 |
| C6-C7 | 1.502 |
| C6=O8 | 1.210 |
| C5-O9 | 1.438 |
| O9-C10 | 1.390 |
| C10-O11 | 1.438 |
| O11-C12 | 1.352 |
| C12:C13 | 1.392 |
| C13:C14 | 1.393 |
| C14:N15 | 1.331 |
| N15:C16 | 1.340 |
| C16:C17 | 1.383 |
| C10-C18 | 1.520 |
| C18-C19 | 1.524 |
| C19-C20 | 1.494 |
| C20=C21 | 1.343 |
| C21-N22 | 1.375 |
| C19-N4 | 1.480 |
| C17:C12 | 1.394 |
| C1-H23 | 1.095 |
| C1-H24 | 1.086 |
| C1-H25 | 1.095 |
| C3-H26 | 1.096 |
| C3-H27 | 1.093 |
| C5-H28 | 1.092 |
| C7-H29 | 1.087 |
| C7-H30 | 1.086 |
| C7-H31 | 1.090 |
| C10-H32 | 1.089 |
| C13-H33 | 1.079 |
| C14-H34 | 1.083 |
| C16-H35 | 1.082 |
| C17-H36 | 1.080 |
| C18-H37 | 1.090 |
| C18-H38 | 1.089 |
| C19-H39 | 1.094 |
| C20-H40 | 1.080 |
| C21-H41 | 1.082 |
| N22-H42 | 1.010 |
| N22-H43 | 1.002 |

| angle | value (degrees) |
| --- | --- |
| C1-O2-C3 | 110.6 |
| O2-C3-N4 | 112.8 |
| C3-N4-C5 | 116.3 |
| C3-N4-C19 | 118.0 |
| C5-N4-C19 | 111.8 |
| N4-C5-C6 | 112.2 |
| N4-C5-O9 | 115.3 |
| C6-C5-O9 | 110.4 |
| C5-C6-C7 | 116.0 |
| C5-C6-O8 | 121.1 |
| C7-C6-O8 | 122.8 |
| C5-O9-C10 | 115.4 |
| O9-C10-O11 | 106.3 |
| O9-C10-C18 | 113.5 |

COc1ccc2ccncc2c1C

| bond | length (Å) |
| --- | --- |
| C1-O2 | 1.414 |
| O2-C3 | 1.364 |
| C3:C4 | 1.415 |
| C4:C5 | 1.371 |
| C5:C6 | 1.410 |
| C6:C7 | 1.414 |
| C7:C8 | 1.368 |
| C8:N9 | 1.361 |
| N9:C10 | 1.313 |
| C10:C11 | 1.423 |
| C11:C12 | 1.420 |
| C12-C13 | 1.502 |
| C12:C3 | 1.384 |
| C11:C6 | 1.415 |
| C1-H14 | 1.091 |
| C1-H15 | 1.085 |
| C1-H16 | 1.091 |
| C4-H17 | 1.079 |
| C5-H18 | 1.082 |
| C7-H19 | 1.082 |
| C8-H20 | 1.081 |
| C10-H21 | 1.083 |
| C13-H22 | 1.084 |
| C13-H23 | 1.090 |
| C13-H24 | 1.090 |

| angle | value (degrees) |
| --- | --- |
| C1-O2-C3 | 117.8 |
| O2-C3-C4 | 122.1 |
| O2-C3-C12 | 116.8 |
| C4-C3-C12 | 121.1 |
| C3-C4-C5 | 120.6 |
| C4-C5-C6 | 120.2 |
| C5-C6-C7 | 123.2 |
| C5-C6-C11 | 118.8 |
| C7-C6-C11 | 118.0 |
| C6-C7-C8 | 119.5 |
| C7-C8-N9 | 123.5 |
| C8-N9-C10 | 117.5 |
| N9-C10-C11 | 124.7 |
| C10-C11-C12 | 122.1 |

C=C[C@H](N/C=C\S)c1ccc(OC)cc1

| bond | length (Å) |
| --- | --- |
| C1=C2 | 1.331 |
| C2-C3 | 1.502 |
| C3-N4 | 1.461 |
| N4-C5 | 1.375 |
| C5=C6 | 1.344 |
| C6-S7 | 1.765 |
| C3-C8 | 1.513 |
| C8:C9 | 1.386 |
| C9:C10 | 1.396 |
| C10:C11 | 1.391 |
| C11-O12 | 1.359 |
| O12-C13 | 1.414 |
| C11:C14 | 1.398 |
| C14:C15 | 1.382 |
| C15:C8 | 1.399 |
| C1-H16 | 1.082 |
| C1-H17 | 1.080 |
| C2-H18 | 1.084 |
| C3-H19 | 1.097 |
| N4-H20 | 1.012 |
| C5-H21 | 1.083 |
| C6-H22 | 1.078 |
| S7-H23 | 1.341 |
| C9-H24 | 1.083 |
| C10-H25 | 1.079 |
| C13-H26 | 1.091 |
| C13-H27 | 1.085 |
| C13-H28 | 1.091 |
| C14-H29 | 1.081 |
| C15-H30 | 1.082 |

| angle | value (degrees) |
| --- | --- |
| C1-C2-C3 | 123.5 |
| C2-C3-N4 | 108.0 |
| C2-C3-C8 | 110.5 |
| N4-C3-C8 | 111.0 |
| C3-N4-C5 | 119.2 |
| N4-C5-C6 | 125.5 |
| C5-C6-S7 | 121.9 |
| C3-C8-C9 | 120.4 |
| C3-C8-C15 | 121.0 |
| C9-C8-C15 | 118.5 |
| C8-C9-C10 | 121.5 |
| C9-C10-C11 | 119.3 |
| C10-C11-O12 | 124.5 |
| C10-C11-C14 | 119.8 |

CN(C)[C@H]1CO[C@H](C#N)[C@H]2CCC[C@@]21[Si](C)(C)C

| bond | length (Å) |
| --- | --- |
| C1-N2 | 1.458 |
| N2-C3 | 1.456 |
| N2-C4 | 1.471 |
| C4-C5 | 1.542 |
| C5-O6 | 1.421 |
| O6-C7 | 1.415 |
| C7-C8 | 1.470 |
| C8#N9 | 1.156 |
| C7-C10 | 1.512 |
| C10-C11 | 1.523 |
| C11-C12 | 1.546 |
| C12-C13 | 1.544 |
| C13-C14 | 1.552 |
| C14-Si15 | 1.941 |
| Si15-C16 | 1.876 |
| Si15-C17 | 1.880 |
| Si15-C18 | 1.872 |
| C14-C4 | 1.547 |
| C14-C10 | 1.543 |
| C1-H19 | 1.087 |
| C1-H20 | 1.088 |
| C1-H21 | 1.100 |
| C3-H22 | 1.089 |
| C3-H23 | 1.083 |
| C3-H24 | 1.100 |
| C4-H25 | 1.107 |
| C5-H26 | 1.086 |
| C5-H27 | 1.091 |
| C7-H28 | 1.098 |
| C10-H29 | 1.098 |
| C11-H30 | 1.087 |
| C11-H31 | 1.088 |
| C12-H32 | 1.090 |
| C12-H33 | 1.088 |
| C13-H34 | 1.095 |
| C13-H35 | 1.087 |
| C16-H36 | 1.089 |
| C16-H37 | 1.091 |
| C16-H38 | 1.093 |
| C17-H39 | 1.091 |
| C17-H40 | 1.089 |
| C17-H41 | 1.093 |
| C18-H42 | 1.089 |
| C18-H43 | 1.091 |
| C18-H44 | 1.092 |

| angle | value (degrees) |
| --- | --- |
| C1-N2-C3 | 107.6 |
| C1-N2-C4 | 114.2 |
| C3-N2-C4 | 110.9 |
| N2-C4-C5 | 109.9 |
| N2-C4-C14 | 113.1 |
| C5-C4-C14 | 109.5 |
| C4-C5-O6 | 114.6 |
| C5-O6-C7 | 112.8 |
| O6-C7-C8 | 107.2 |
| O6-C7-C10 | 108.1 |
| C8-C7-C10 | 111.8 |
| C7-C8-N9 | 177.1 |
| C7-C10-C11 | 120.6 |
| C7-C10-C14 | 111.6 |

CS(=O)(=O)[C@H]1C[C@H]2OCN[C@]2(/N=C\c2ccnc(S)c2)C1

| bond | length (Å) |
| --- | --- |
| C1-S2 | 1.766 |
| S2=O3 | 1.435 |
| S2=O4 | 1.436 |
| S2-C5 | 1.783 |
| C5-C6 | 1.559 |
| C6-C7 | 1.512 |
| C7-O8 | 1.398 |
| O8-C9 | 1.454 |
| C9-N10 | 1.473 |
| N10-C11 | 1.466 |
| C11-N12 | 1.462 |
| N12=C13 | 1.271 |
| C13-C14 | 1.486 |
| C14:C15 | 1.397 |
| C15:C16 | 1.385 |
| C16:N17 | 1.339 |
| N17:C18 | 1.330 |
| C18-S19 | 1.763 |
| C18:C20 | 1.397 |
| C11-C21 | 1.528 |
| C21-C5 | 1.572 |
| C11-C7 | 1.522 |
| C20:C14 | 1.387 |
| C1-H22 | 1.087 |
| C1-H23 | 1.086 |
| C1-H24 | 1.087 |
| C5-H25 | 1.090 |
| C6-H26 | 1.089 |
| C6-H27 | 1.087 |
| C7-H28 | 1.102 |
| C9-H29 | 1.086 |
| C9-H30 | 1.088 |
| N10-H31 | 1.015 |
| C13-H32 | 1.089 |
| C15-H33 | 1.081 |
| C16-H34 | 1.082 |
| S19-H35 | 1.337 |
| C20-H36 | 1.081 |
| C21-H37 | 1.085 |
| C21-H38 | 1.089 |

| angle | value (degrees) |
| --- | --- |
| C1-S2-O3 | 108.3 |
| C1-S2-O4 | 107.9 |
| C1-S2-C5 | 103.4 |
| O3-S2-O4 | 119.2 |
| O3-S2-C5 | 107.1 |
| O4-S2-C5 | 109.7 |
| S2-C5-C6 | 114.4 |
| S2-C5-C21 | 109.4 |
| C6-C5-C21 | 108.2 |
| C5-C6-C7 | 97.7 |
| C6-C7-O8 | 124.4 |
| C6-C7-C11 | 102.9 |
| O8-C7-C11 | 104.6 |
| C7-O8-C9 | 104.5 |